Relaxed molecules: calculated positions (Å); atoms in the order of the SMILES, hydrogens last

atom,x (Å),y (Å),z (Å)
O1,2.214,1.485,-0.831
N2,1.701,1.975,-1.825
O3,1.906,3.111,-2.238
C4,0.791,1.177,-2.631
C5,0.041,0.163,-2.192
C6,-0.161,-0.404,-0.854
C7,-0.406,-1.775,-0.760
C8,-0.617,-2.374,0.475
C9,-0.616,-1.599,1.627
C10,-0.407,-0.223,1.546
C11,-0.437,0.619,2.781
Cl12,-2.120,1.077,3.210
C13,-0.181,0.367,0.310
H14,0.779,1.521,-3.651
H15,-0.529,-0.318,-2.979
H16,-0.416,-2.377,-1.660
H17,-0.788,-3.439,0.538
H18,-0.792,-2.058,2.592
H19,0.109,1.547,2.646
H20,-0.041,0.085,3.639
H21,-0.032,1.436,0.256

Bonds of each atom but hydrogen, with their lengths:
O1: N2 1.221
N2: O1 1.221, O3 1.226, C4 1.454
O3: N2 1.226
C4: N2 1.454, C5 1.335, H14 1.077
C5: C4 1.335, C6 1.467, H15 1.084
C6: C5 1.467, C7 1.396, C13 1.396
C7: C6 1.396, C8 1.389, H16 1.083
C8: C7 1.389, C9 1.388, H17 1.080
C9: C8 1.388, C10 1.394, H18 1.083
C10: C9 1.394, C11 1.495, C13 1.388
C11: C10 1.495, Cl12 1.796, H19 1.085, H20 1.085
Cl12: C11 1.796
C13: C6 1.396, C10 1.388, H21 1.081

Double bonds: O1=N2, C4=C5
Aromatic bonds: C6:C7, C6:C13, C7:C8, C8:C9, C9:C10, C10:C13

C4=C5 Z: N2 and C6 on the same side

SMILES: O=[N+]([O-])/C=C\c1cccc(CCl)c1

atom,x (Å),y (Å),z (Å)
C1,-0.236,0.994,-3.327
C2,0.675,0.738,-2.387
C3,0.775,1.455,-1.074
C4,2.058,2.282,-1.025
N5,2.015,3.344,-2.024
C6,0.743,0.467,0.092
C7,-0.575,-0.316,0.196
C8,-1.730,0.605,0.479
C9,-2.773,0.772,-0.332
C10,-0.489,-1.403,1.244
C11,-0.181,-1.109,2.575
C12,-0.112,-2.109,3.537
C13,-0.356,-3.415,3.150
F14,-0.290,-4.388,4.076
C15,-0.667,-3.749,1.847
C16,-0.730,-2.732,0.901
H17,-0.992,1.753,-3.174
H18,-0.250,0.454,-4.262
H19,1.423,-0.031,-2.566
H20,-0.067,2.146,-0.991
H21,2.917,1.605,-1.137
H22,2.139,2.746,-0.041
H23,2.877,3.872,-2.020
H24,1.915,2.944,-2.948
H25,1.566,-0.247,-0.008
H26,0.912,1.012,1.025
H27,-0.762,-0.797,-0.767
H28,-1.684,1.160,1.412
H29,-2.841,0.234,-1.269
H30,-3.580,1.445,-0.081
H31,0.006,-0.086,2.873
H32,0.125,-1.891,4.567
H33,-0.853,-4.781,1.586
H34,-0.976,-2.977,-0.124

Bonds of each atom but hydrogen, with their lengths:
C1: C2 1.334, H17 1.082, H18 1.080
C2: C1 1.334, C3 1.499, H19 1.088
C3: C2 1.499, C4 1.527, C6 1.529, H20 1.092
C4: C3 1.527, N5 1.459, H21 1.099, H22 1.091
N5: C4 1.459, H23 1.011, H24 1.012
C6: C3 1.529, C7 1.537, H25 1.094, H26 1.094
C7: C6 1.537, C8 1.504, C10 1.512, H27 1.093
C8: C7 1.504, C9 1.332, H28 1.087
C9: C8 1.332, H29 1.083, H30 1.080
C10: C7 1.512, C11 1.397, C16 1.394
C11: C10 1.397, C12 1.389, H31 1.082
C12: C11 1.389, C13 1.384, H32 1.079
C13: C12 1.384, F14 1.345, C15 1.381
F14: C13 1.345
C15: C13 1.381, C16 1.390, H33 1.081
C16: C10 1.394, C15 1.390, H34 1.082

Double bonds: C1=C2, C8=C9
Aromatic bonds: C10:C11, C10:C16, C11:C12, C12:C13, C13:C15, C15:C16

C3 [C@H]: H20, C4, C6 anticlockwise seen from C2
C7 [C@H]: H27, C8, C10 anticlockwise seen from C6

SMILES: C=C[C@H](CN)C[C@H](C=C)c1ccc(F)cc1

atom,x (Å),y (Å),z (Å)
C1,-2.967,-0.995,2.399
O2,-2.428,-2.293,2.216
C3,-1.075,-2.274,1.899
C4,-0.797,-1.855,0.467
O5,-1.618,-1.521,-0.342
O6,0.527,-1.918,0.229
C7,0.937,-1.511,-1.093
C8,1.103,-0.021,-1.167
C9,0.080,0.786,-1.664
C10,0.231,2.165,-1.706
C11,1.414,2.744,-1.246
C12,1.575,4.170,-1.285
N13,1.705,5.320,-1.314
C14,2.444,1.944,-0.748
C15,2.282,0.568,-0.712
H16,-2.903,-0.407,1.484
H17,-2.445,-0.475,3.208
H18,-4.009,-1.126,2.670
H19,-0.685,-3.282,2.031
H20,-0.503,-1.609,2.558
H21,1.886,-2.016,-1.248
H22,0.206,-1.863,-1.817
H23,-0.838,0.329,-2.003
H24,-0.558,2.794,-2.090
H25,3.358,2.403,-0.399
H26,3.078,-0.057,-0.329

Bonds of each atom but hydrogen, with their lengths:
C1: O2 1.417, H16 1.090, H17 1.094, H18 1.085
O2: C1 1.417, C3 1.390
C3: O2 1.390, C4 1.518, H19 1.089, H20 1.097
C4: C3 1.518, O5 1.200, O6 1.347
O5: C4 1.200
O6: C4 1.347, C7 1.443
C7: O6 1.443, C8 1.501, H21 1.086, H22 1.087
C8: C7 1.501, C9 1.395, C15 1.394
C9: C8 1.395, C10 1.388, H23 1.080
C10: C9 1.388, C11 1.395, H24 1.080
C11: C10 1.395, C12 1.436, C14 1.396
C12: C11 1.436, N13 1.158
N13: C12 1.158
C14: C11 1.396, C15 1.386, H25 1.081
C15: C8 1.394, C14 1.386, H26 1.082

Double bond: C4=O5
Triple bond: C12#N13
Aromatic bonds: C8:C9, C8:C15, C9:C10, C10:C11, C11:C14, C14:C15

SMILES: COCC(=O)OCc1ccc(C#N)cc1

atom,x (Å),y (Å),z (Å)
F1,2.589,-5.356,0.239
C2,2.482,-4.473,-0.835
C3,1.202,-3.725,-0.760
C4,1.150,-2.392,-0.636
C5,-0.075,-1.624,-0.579
C6,-0.062,-0.292,-0.474
O7,-1.216,0.430,-0.504
C8,-1.206,1.665,0.100
C9,-0.388,1.963,1.183
C10,-0.455,3.234,1.752
C11,-1.335,4.184,1.256
C12,-2.160,3.863,0.182
C13,-2.098,2.605,-0.402
H14,3.335,-3.795,-0.794
H15,2.546,-5.077,-1.741
H16,0.288,-4.305,-0.815
H17,2.081,-1.836,-0.575
H18,-1.025,-2.141,-0.629
H19,0.854,0.286,-0.416
H20,0.273,1.215,1.595
H21,0.180,3.468,2.595
H22,-1.383,5.166,1.705
H23,-2.852,4.596,-0.209
H24,-2.724,2.338,-1.240

Bonds of each atom but hydrogen, with their lengths:
F1: C2 1.394
C2: F1 1.394, C3 1.484, H14 1.090, H15 1.091
C3: C2 1.484, C4 1.340, H16 1.084
C4: C3 1.340, C5 1.447, H17 1.086
C5: C4 1.447, C6 1.336, H18 1.083
C6: C5 1.336, O7 1.362, H19 1.085
O7: C6 1.362, C8 1.375
C8: O7 1.375, C9 1.390, C13 1.390
C9: C8 1.390, C10 1.394, H20 1.080
C10: C9 1.394, C11 1.387, H21 1.081
C11: C10 1.387, C12 1.392, H22 1.081
C12: C11 1.392, C13 1.388, H23 1.081
C13: C8 1.390, C12 1.388, H24 1.080

Double bonds: C3=C4, C5=C6
Aromatic bonds: C8:C9, C8:C13, C9:C10, C10:C11, C11:C12, C12:C13

C3=C4 E: C2 and C5 on opposite sides
C5=C6 E: C4 and O7 on opposite sides

SMILES: FC/C=C/C=C/Oc1ccccc1

atom,x (Å),y (Å),z (Å)
C1,-1.041,0.343,-1.688
N2,-0.908,-0.173,-0.333
C3,-1.697,0.443,0.697
S4,-0.918,1.898,1.404
C5,0.516,1.272,2.218
O6,-1.825,2.408,2.388
O7,-0.487,2.735,0.318
C8,-0.175,-1.277,0.011
O9,-0.104,-1.652,1.173
C10,0.583,-1.980,-1.081
Si11,2.326,-1.285,-1.253
H12,-1.833,-0.173,-2.235
H13,-0.105,0.244,-2.228
H14,-1.267,1.403,-1.627
H15,-2.640,0.819,0.301
H16,-1.877,-0.257,1.508
H17,1.181,0.825,1.485
H18,0.213,0.542,2.961
H19,0.981,2.139,2.682
H20,0.676,-3.020,-0.768
H21,0.073,-1.950,-2.042
H22,3.062,-2.058,-2.268
H23,3.011,-1.372,0.049
H24,2.257,0.129,-1.669

Bonds of each atom but hydrogen, with their lengths:
C1: N2 1.456, H12 1.092, H13 1.085, H14 1.086
N2: C1 1.456, C3 1.436, C8 1.369
C3: N2 1.436, S4 1.795, H15 1.090, H16 1.086
S4: C3 1.795, C5 1.764, O6 1.432, O7 1.437
C5: S4 1.764, H17 1.086, H18 1.085, H19 1.088
O6: S4 1.432
O7: S4 1.437
C8: N2 1.369, O9 1.223, C10 1.504
O9: C8 1.223
C10: C8 1.504, Si11 1.884, H20 1.090, H21 1.088
Si11: C10 1.884, H22 1.473, H23 1.474, H24 1.476

Double bonds: S4=O6, S4=O7, C8=O9

SMILES: CN(CS(C)(=O)=O)C(=O)C[SiH3]

atom,x (Å),y (Å),z (Å)
C1,-1.600,-0.264,3.026
N2,-1.019,-0.463,1.711
C3,-1.625,-1.614,1.060
C4,0.417,-0.639,1.806
C5,1.100,-0.588,0.451
O6,2.028,-1.327,0.195
C7,0.597,0.423,-0.512
C8,1.077,0.477,-1.758
C9,0.633,1.461,-2.753
C10,1.543,1.915,-3.809
O11,0.516,0.974,-4.098
H12,-1.164,0.619,3.490
H13,-1.437,-1.125,3.691
H14,-2.673,-0.107,2.927
H15,-1.200,-1.748,0.066
H16,-2.696,-1.450,0.954
H17,-1.468,-2.541,1.630
H18,0.829,0.184,2.398
H19,0.708,-1.581,2.292
H20,-0.184,1.090,-0.173
H21,1.833,-0.237,-2.068
H22,-0.170,2.124,-2.452
H23,1.401,2.900,-4.235
H24,2.551,1.518,-3.839

Bonds of each atom but hydrogen, with their lengths:
C1: N2 1.451, H12 1.089, H13 1.100, H14 1.089
N2: C1 1.451, C3 1.455, C4 1.450
C3: N2 1.455, H15 1.089, H16 1.089, H17 1.099
C4: N2 1.450, C5 1.518, H18 1.094, H19 1.099
C5: C4 1.518, O6 1.214, C7 1.484
O6: C5 1.214
C7: C5 1.484, C8 1.336, H20 1.082
C8: C7 1.336, C9 1.468, H21 1.085
C9: C8 1.468, C10 1.466, O11 1.435, H22 1.084
C10: C9 1.466, O11 1.423, H23 1.083, H24 1.084
O11: C9 1.435, C10 1.423

Double bonds: C5=O6, C7=C8

C7=C8 E: C5 and C9 on opposite sides

SMILES: CN(C)CC(=O)/C=C/[C@H]1CO1

atom,x (Å),y (Å),z (Å)
C1,3.619,-0.901,0.662
C2,2.187,-0.732,0.893
C3,1.001,-0.605,1.084
C4,-0.428,-0.420,1.300
C5,-0.753,0.854,2.131
C6,-0.947,1.623,0.808
C7,-1.155,0.268,0.097
C8,-0.639,0.068,-1.288
C9,-1.546,0.331,-2.456
C10,-1.156,-1.079,-2.107
H11,4.187,-0.124,1.169
H12,3.958,-1.865,1.032
H13,3.846,-0.848,-0.402
H14,-0.873,-1.351,1.651
H15,-1.693,0.731,2.665
H16,0.016,1.198,2.815
H17,-1.748,2.357,0.751
H18,-0.014,2.082,0.482
H19,-2.211,-0.012,0.141
H20,0.406,0.318,-1.422
H21,-1.119,0.768,-3.347
H22,-2.560,0.640,-2.241
H23,-0.466,-1.591,-2.759
H24,-1.910,-1.709,-1.656

Bonds of each atom but hydrogen, with their lengths:
C1: C2 1.460, H11 1.088, H12 1.087, H13 1.089
C2: C1 1.460, C3 1.208
C3: C2 1.208, C4 1.457
C4: C3 1.457, C5 1.555, C7 1.565, H14 1.090
C5: C4 1.555, C6 1.543, H15 1.088, H16 1.085
C6: C5 1.543, C7 1.544, H17 1.088, H18 1.090
C7: C4 1.565, C6 1.544, C8 1.491, H19 1.093
C8: C7 1.491, C9 1.502, C10 1.501, H20 1.083
C9: C8 1.502, C10 1.504, H21 1.080, H22 1.082
C10: C8 1.501, C9 1.504, H23 1.079, H24 1.081

Triple bond: C2#C3

SMILES: CC#C[C@H]1CC[C@H]1C1CC1

atom,x (Å),y (Å),z (Å)
C1,-0.770,-3.207,-0.374
C2,-0.588,-1.785,0.095
O3,-0.982,-1.429,1.191
C4,0.093,-0.887,-0.865
C5,0.395,0.407,-0.661
C6,0.132,1.224,0.523
C7,-0.168,2.692,0.296
C8,1.150,2.293,0.866
H9,-1.300,-3.779,0.381
H10,-1.325,-3.223,-1.313
H11,0.203,-3.661,-0.567
H12,0.369,-1.332,-1.813
H13,0.899,0.927,-1.472
H14,-0.369,0.740,1.342
H15,-0.193,3.039,-0.727
H16,-0.897,3.144,0.951
H17,1.333,2.468,1.914
H18,2.020,2.368,0.230

Bonds of each atom but hydrogen, with their lengths:
C1: C2 1.508, H9 1.085, H10 1.091, H11 1.091
C2: C1 1.508, O3 1.218, C4 1.480
O3: C2 1.218
C4: C2 1.480, C5 1.344, H12 1.083
C5: C4 1.344, C6 1.462, H13 1.087
C6: C5 1.462, C7 1.515, C8 1.515, H14 1.075
C7: C6 1.515, C8 1.490, H15 1.081, H16 1.079
C8: C6 1.515, C7 1.490, H17 1.078, H18 1.080

Double bonds: C2=O3, C4=C5

C4=C5 Z: C2 and C6 on the same side

SMILES: CC(=O)/C=C\C1CC1